**Computed proton affinities of CSC1CC(O)CO1 (isolated molecules, 298.15 K, machine-learned potential, ±0.5 kcal/mol)**

ion formed	atom	proton affinity (kcal/mol)
C[SH+]C1CC(O)CO1	S	201.2
CSC1CC(O)C[OH+]1	O	199.9